Conformers, computed (isolated molecules, atoms numbered as in the SMILES, hydrogens last, ±0.4 kJ/mol):

O=C(O[C@@H]1CCNC1)[C@H]1C[C@@H]2SCCC[C@H]2CS1:

conformer,shape,ΔE (kJ/mol)
1,O1-C2-O3-C4 -3°; C2-O3-C4-C5 -167°; O1-C2-C9-C10 -45°; C2 on C9 axial; S12 on C11 equatorial; C15 on C16 equatorial; C10 on C11 equatorial; C17 on C16 equatorial,0.0
2,O1-C2-O3-C4 -5°; C2-O3-C4-C5 -79°; O1-C2-C9-C10 105°; C2 on C9 axial; S12 on C11 equatorial; C15 on C16 equatorial; C10 on C11 equatorial; C17 on C16 equatorial,3.9
3,O1-C2-O3-C4 -7°; C2-O3-C4-C5 -76°; O1-C2-C9-C10 -38°,22.2
4,O1-C2-O3-C4 -6°; C2-O3-C4-C5 -80°; O1-C2-C9-C10 -40°,24.1
5,O1-C2-O3-C4 -2°; C2-O3-C4-C5 -166°; O1-C2-C9-C10 -44°,24.8

O=C(O[C@@H]1CCNC1)C1CCCCC1:

conformer,shape,ΔE (kJ/mol)
1,O1-C2-O3-C4 3°; C2-O3-C4-C5 -175°; O1-C2-C9-C10 -103°; C2 on C9 equatorial,0.0
2,O1-C2-O3-C4 1°; C2-O3-C4-C5 -175°; O1-C2-C9-C10 27°; C2 on C9 equatorial,1.1
3,O1-C2-O3-C4 -2°; C2-O3-C4-C5 -168°; O1-C2-C9-C10 -24°; C2 on C9 equatorial,2.5
4,O1-C2-O3-C4 1°; C2-O3-C4-C5 -83°; O1-C2-C9-C10 23°; C2 on C9 equatorial,2.7
5,O1-C2-O3-C4 2°; C2-O3-C4-C5 -167°; O1-C2-C9-C10 142°; C2 on C9 equatorial,4.5

O=C(O[C@@H]1CCNC1)c1cnc2nscc2c1:

conformer,shape,ΔE (kJ/mol)
1,O1-C2-O3-C4 0°; C2-O3-C4-C5 -167°; O1-C2-C9-C10 179°,0.0
2,O1-C2-O3-C4 0°; C2-O3-C4-C5 -172°; O1-C2-C9-C10 -179°,1.6
3,O1-C2-O3-C4 2°; C2-O3-C4-C5 -172°; O1-C2-C9-C10 4°,2.6
4,O1-C2-O3-C4 0°; C2-O3-C4-C5 -168°; O1-C2-C9-C10 180°,3.2
5,O1-C2-O3-C4 0°; C2-O3-C4-C5 -168°; O1-C2-C9-C10 2°,3.3

O=C(O[C@@H]1CCNC1)n1nnc2c1CCCC2:

conformer,shape,ΔE (kJ/mol)
1,O1-C2-O3-C4 4°; C2-O3-C4-C5 -168°; O1-C2-N9-N10 -175°,0.0
2,O1-C2-O3-C4 1°; C2-O3-C4-C5 -173°; O1-C2-N9-N10 178°,3.0
3,O1-C2-O3-C4 -1°; C2-O3-C4-C5 -173°; O1-C2-N9-N10 177°,3.7
4,O1-C2-O3-C4 2°; C2-O3-C4-C5 65°; O1-C2-N9-N10 -177°; hydrogen bond N7-H···O1 2.29 Å,8.9

O=C(OC1CCNCC1)[C@@]12CC[C@@H]1CCN2:

conformer,shape,ΔE (kJ/mol)
1,O1-C2-O3-C4 1°; C2-O3-C4-C5 -160°; O1-C2-C10-C11 126°; O3 on C4 axial,0.0
2,O1-C2-O3-C4 3°; C2-O3-C4-C5 157°; O1-C2-C10-C11 49°; O3 on C4 equatorial,6.6
3,O1-C2-O3-C4 2°; C2-O3-C4-C5 78°; O1-C2-C10-C11 154°,21.9
4,O1-C2-O3-C4 1°; C2-O3-C4-C5 159°; O1-C2-C10-C11 -17°,23.6
5,O1-C2-O3-C4 0°; C2-O3-C4-C5 -78°; O1-C2-C10-C11 139°,29.4

O=C(OC1CCNCC1)[C@@]12CC[C@H]1CCN2:

conformer,shape,ΔE (kJ/mol)
1,O1-C2-O3-C4 1°; C2-O3-C4-C5 157°; O1-C2-C10-C11 152°; O3 on C4 axial,0.0
2,O1-C2-O3-C4 0°; C2-O3-C4-C5 158°; O1-C2-C10-C11 156°; O3 on C4 equatorial,0.1
3,O1-C2-O3-C4 0°; C2-O3-C4-C5 155°; O1-C2-C10-C11 151°; O3 on C4 equatorial,0.3
4,O1-C2-O3-C4 -2°; C2-O3-C4-C5 158°; O1-C2-C10-C11 -56°; O3 on C4 equatorial,2.8